Reaction enthalpies from bond strengths, computed (gas phase, 298.15 K, bond dissociation enthalpies in kcal/mol, from a machine-learned potential, ±0.6 kcal/mol)

NCC1CCC(=O)C(CN)C1 + BrBr -> NCBr + NCC1CCC(=O)C(Br)C1; broken C-C in NCC1CCC(=O)C(CN)C1 74.9, Br-Br in BrBr 46.0; formed C-Br in NCBr 68.1, C-Br in NCC1CCC(=O)C(Br)C1 61.8; ΔH 120.9 - 129.9 = -9.0 kcal/mol